**Proton affinities (computed, gas phase, 298.15 K, machine-learned potential, ±0.6 kcal/mol)**

C=CCC=CC=Cc1ccncc1:

ion formed: atom; proton affinity (kcal/mol)
- C=CCC=CC=Cc1cc[nH+]cc1: N; 231.7

CC#CC=CC=CN:

- CC#CC=CC=C[NH3+]: N; 209.0

CC#CC=CC=COc1ccccc1:

- CC#CC=CC=C[OH+]c1ccccc1: O; 197.4